## Vibrations (calculated, gas phase, harmonic)

### C[Si](C)(C)[C@H]1NC(=O)[C@H]1Oc1ccccc1, C12H17NO2Si

Frequencies (harmonic, cm-1): 31, 38, 50, 57, 74, 128, 130, 145, 156, 160, 170, 187, 206, 214, 224, 260, 333, 351, 378, 418, 463, 505, 523, 585, 619, 625, 662, 681, 702, 703, 708, 730, 761, 767, 781, 791, 839, 854, 868, 871, 877, 911, 935, 954, 980, 998, 1009, 1019, 1047, 1104, 1157, 1171, 1182, 1197, 1205, 1270, 1276, 1286, 1288, 1294, 1298, 1324, 1360, 1362, 1385, 1456, 1460, 1463, 1467, 1472, 1480, 1492, 1534, 1640, 1650, 1842, 3024, 3027, 3029, 3031, 3059, 3104, 3108, 3108, 3110, 3124, 3133, 3184, 3191, 3201, 3209, 3214, 3618
Zero-point energy: 167.4 kcal/mol
Entropy at 298.15 K (vibrations below 60 cm^-1 counted as 60): 569.0 J/(mol K)
Rotational constants (GHz): 0.864, 0.298, 0.243

### C[Si](C)(C)[C@H]1NC(=O)[C@@H]1Oc1ccccc1, C12H17NO2Si

Frequencies (harmonic, cm-1): 23, 27, 43, 55, 88, 114, 134, 147, 150, 160, 168, 191, 203, 206, 239, 256, 307, 327, 378, 419, 454, 511, 517, 578, 619, 624, 664, 679, 703, 704, 710, 724, 762, 769, 776, 802, 841, 847, 865, 867, 884, 915, 931, 982, 986, 999, 1018, 1040, 1048, 1104, 1130, 1170, 1183, 1199, 1222, 1241, 1275, 1291, 1292, 1299, 1303, 1324, 1360, 1363, 1394, 1458, 1459, 1460, 1470, 1472, 1477, 1492, 1534, 1640, 1650, 1841, 3026, 3028, 3029, 3040, 3046, 3107, 3111, 3112, 3112, 3114, 3114, 3184, 3191, 3202, 3206, 3212, 3625
Zero-point energy: 167.3 kcal/mol
Entropy at 298.15 K (vibrations below 60 cm^-1 counted as 60): 570.3 J/(mol K)
Rotational constants (GHz): 0.895, 0.255, 0.225

### C[Si](C)(C)[C@H]1NC(=O)[C@H]1S, C6H13NOSSi

Frequencies (harmonic, cm-1): 47, 49, 103, 118, 134, 139, 157, 167, 176, 192, 200, 214, 218, 326, 367, 404, 504, 582, 639, 653, 681, 702, 706, 757, 763, 777, 830, 865, 869, 878, 899, 977, 986, 1062, 1165, 1199, 1225, 1278, 1289, 1290, 1296, 1303, 1367, 1455, 1460, 1462, 1467, 1473, 1478, 1848, 2680, 3019, 3025, 3030, 3032, 3104, 3106, 3108, 3109, 3112, 3123, 3137, 3608
Zero-point energy: 113.5 kcal/mol
Entropy at 298.15 K (vibrations below 60 cm^-1 counted as 60): 490.5 J/(mol K)
Rotational constants (GHz): 1.385, 0.749, 0.603

### C[Si](C)(C)[C@H]1NC(=O)[C@@H]1S(C)(=O)=O, C7H15NO3SSi

Frequencies (harmonic, cm-1): 27, 47, 58, 82, 118, 134, 145, 149, 158, 170, 176, 192, 200, 212, 242, 273, 310, 328, 359, 389, 489, 507, 535, 606, 633, 671, 680, 705, 712, 756, 761, 775, 816, 849, 868, 871, 882, 928, 982, 987, 993, 1043, 1150, 1173, 1181, 1228, 1267, 1292, 1294, 1299, 1302, 1357, 1375, 1381, 1457, 1458, 1459, 1460, 1467, 1469, 1472, 1476, 1847, 3027, 3029, 3029, 3044, 3056, 3109, 3111, 3113, 3113, 3114, 3116, 3119, 3167, 3171, 3622
Zero-point energy: 138.1 kcal/mol
Entropy at 298.15 K (vibrations below 60 cm^-1 counted as 60): 548.8 J/(mol K)
Rotational constants (GHz): 0.972, 0.443, 0.371

### Cc1ccc([C@H]2C(=O)N[C@H]2B(O)O)cc1, C10H12BNO3

Frequencies (harmonic, cm-1): 17, 30, 46, 63, 77, 121, 126, 195, 223, 258, 334, 357, 370, 411, 413, 479, 504, 521, 534, 577, 619, 644, 653, 689, 722, 728, 798, 809, 832, 856, 898, 931, 968, 981, 989, 1004, 1011, 1038, 1044, 1048, 1065, 1128, 1137, 1188, 1209, 1214, 1245, 1250, 1284, 1313, 1327, 1350, 1367, 1414, 1418, 1443, 1466, 1496, 1501, 1558, 1620, 1666, 1846, 3039, 3065, 3089, 3106, 3128, 3168, 3174, 3185, 3195, 3601, 3833, 3851
Zero-point energy: 134.2 kcal/mol
Entropy at 298.15 K (vibrations below 60 cm^-1 counted as 60): 503.2 J/(mol K)
Rotational constants (GHz): 0.889, 0.460, 0.357